Computed conformers of O=C(CC1CC1)[C@H](O)C(F)(F)F (gas phase, atoms numbered as in the SMILES, hydrogens last, ±0.1 kcal/mol)

conformer,shape,ΔE (kcal/mol)
1,O1-C2-C3-C4 -108°; C2-C3-C4-C5 -90°; O1-C2-C7-O8 8°; C2-C7-O8-H21 -11°; C2-C7-C9-F10 -68°; hydrogen bond O8-H···O1 1.96 Å,0.00
2,O1-C2-C3-C4 -127°; C2-C3-C4-C5 70°; O1-C2-C7-O8 3°; C2-C7-O8-H21 -7°; C2-C7-C9-F10 52°; hydrogen bond O8-H···O1 1.95 Å,0.03
3,O1-C2-C3-C4 -18°; C2-C3-C4-C5 -157°; O1-C2-C7-O8 1°; C2-C7-O8-H21 -4°; C2-C7-C9-F10 173°; hydrogen bond O8-H···O1 1.95 Å,0.14
4,O1-C2-C3-C4 32°; C2-C3-C4-C5 88°; O1-C2-C7-O8 13°; C2-C7-O8-H21 -15°; C2-C7-C9-F10 -66°; hydrogen bond O8-H···O1 1.98 Å,0.48
5,O1-C2-C3-C4 -52°; C2-C3-C4-C5 -156°; O1-C2-C7-O8 6°; C2-C7-O8-H21 -9°; C2-C7-C9-F10 176°; hydrogen bond O8-H···O1 1.96 Å,0.74